Computed conformers of CC(=O)N[C@H](Cl)CCC(F)F (gas phase, atoms numbered as in the SMILES, hydrogens last, machine-learned potential, ±0.1 kcal/mol)

conformer	shape	ΔE (kcal/mol)
1	C1-C2-N4-C5 176°; C2-N4-C5-Cl6 -125°; N4-C5-C7-C8 -60°; C5-C7-C8-C9 -64°; C7-C8-C9-F10 -56°	0.00
2	C1-C2-N4-C5 173°; C2-N4-C5-Cl6 -92°; N4-C5-C7-C8 -65°; C5-C7-C8-C9 -179°; C7-C8-C9-F10 180°	0.24
3	C1-C2-N4-C5 180°; C2-N4-C5-Cl6 -148°; N4-C5-C7-C8 -175°; C5-C7-C8-C9 173°; C7-C8-C9-F10 62°	1.22
4	C1-C2-N4-C5 -15°; C2-N4-C5-Cl6 -75°; N4-C5-C7-C8 -178°; C5-C7-C8-C9 172°; C7-C8-C9-F10 57°	1.29
5	C1-C2-N4-C5 -15°; C2-N4-C5-Cl6 -82°; N4-C5-C7-C8 -63°; C5-C7-C8-C9 -74°; C7-C8-C9-F10 -175°	1.47